Calculated electron affinities of radicals (gas phase, 298.15 K, from a machine-learned potential, ±2 kJ/mol)

radical: anion | electron affinity (kJ/mol)
CCc1coc(C[O])n1: CCc1coc(C[O-])n1 | 215
CCc1coc(C([O])=O)n1: CCc1coc(C(=O)[O-])n1 | 372